## Calculated enthalpies of homolysis of CCn1cnnn1 (isolated molecules, 298.15 K, ±1.8 kJ/mol)

bond,radicals formed,enthalpy of homolysis (kJ/mol)
C-C,[CH3] + [CH2]n1cnnn1,363
C-H,C[CH]n1cnnn1 + [H],394
C-N,[CH2]C + C1=NN=N[N]1,416
C-H,[CH2]Cn1cnnn1 + [H],431
C-H,CCn1[c]nnn1 + [H],505